# Calculated geometry and vibrations (isolated molecules, Å, at the energy minimum)

## C=C[C@H]1C[C@@H]2CCCS[C@H]2CC[C@@]1(O)NCC1CCC1, C17H29NOS

49
C=C[C@H]1C[C@@H]2CCCS[C@H]2CC[C@@]1(O)NCC1CCC1 C17H29NOS
C 2.93 -0.68 2.71
C 1.75 -0.36 2.20
C 1.17 -0.94 0.95
C -0.21 -1.52 1.28
C -1.08 -2.07 0.15
C -2.17 -2.94 0.79
C -3.24 -3.43 -0.18
C -2.64 -4.31 -1.26
S -1.41 -3.44 -2.24
C -0.30 -2.84 -0.93
C 0.78 -2.01 -1.67
C 0.61 -0.50 -1.52
C 1.19 0.06 -0.22
O 2.60 0.29 -0.42
N 0.48 1.26 0.17
C 0.39 2.32 -0.83
C -0.17 3.57 -0.20
C -0.21 4.87 -1.04
C 0.18 5.65 0.24
C 0.70 4.32 0.83
H 3.58 -1.38 2.21
H 3.29 -0.24 3.63
H 1.12 0.35 2.74
H 1.83 -1.76 0.65
H -0.04 -2.32 2.01
H -0.79 -0.75 1.79
H -1.59 -1.24 -0.35
H -1.69 -3.80 1.26
H -2.64 -2.36 1.59
H -3.74 -2.58 -0.65
H -4.00 -4.00 0.37
H -2.18 -5.20 -0.82
H -3.40 -4.65 -1.97
H 0.16 -3.71 -0.46
H 1.77 -2.30 -1.33
H 0.74 -2.27 -2.73
H 1.11 -0.00 -2.35
H -0.45 -0.24 -1.60
H 2.70 0.81 -1.22
H 0.95 1.64 0.99
H 1.37 2.57 -1.27
H -0.26 1.99 -1.64
H -1.15 3.36 0.22
H 0.61 4.88 -1.76
H -1.14 5.12 -1.54
H 0.88 6.47 0.14
H -0.71 5.99 0.77
H 1.76 4.18 0.61
H 0.54 4.13 1.89

Harmonic vibrations (cm^-1): 10, 32, 43, 57, 63, 81, 116, 133, 140, 167, 182, 208, 224, 249, 264, 282, 288, 310, 326, 337, 360, 380, 407, 418, 438, 447, 459, 512, 526, 565, 576, 610, 634, 691, 700, 735, 771, 775, 800, 808, 824, 847, 870, 903, 906, 914, 926, 933, 939, 940, 951, 974, 987, 993, 995, 1018, 1029, 1047, 1052, 1065, 1088, 1097, 1106, 1126, 1130, 1135, 1151, 1159, 1173, 1178, 1195, 1202, 1213, 1228, 1234, 1240, 1255, 1260, 1264, 1274, 1275, 1278, 1283, 1299, 1306, 1322, 1323, 1328, 1332, 1348, 1360, 1368, 1382, 1386, 1392, 1396, 1401, 1408, 1416, 1461, 1469, 1479, 1482, 1486, 1490, 1495, 1508, 1510, 1515, 1519, 1521, 1691, 2929, 3003, 3015, 3016, 3027, 3033, 3034, 3044, 3047, 3049, 3052, 3058, 3060, 3066, 3069, 3069, 3077, 3078, 3091, 3102, 3110, 3110, 3116, 3125, 3132, 3145, 3234, 3503, 3827
Zero-point energy: 276.5 kcal/mol
Entropy at 298.15 K (vibrations below 60 cm^-1 counted as 60): 613.2 J/(mol K)
Rotational constants (GHz): 0.474, 0.163, 0.146

## S[C@@H]1[C@@H]2CCC[C@H]12, C6H10S

17
S[C@@H]1[C@@H]2CCC[C@H]12 C6H10S
S -1.33 -1.83 -0.79
C -1.48 -0.42 0.29
C -0.77 0.90 0.08
C 0.38 0.98 -0.90
C 1.39 -0.10 -0.49
C 1.05 -0.50 0.96
C -0.36 -0.00 1.22
H -1.84 -1.27 -1.89
H -2.46 -0.32 0.72
H -1.36 1.79 0.26
H 0.82 1.98 -0.83
H 0.05 0.85 -1.94
H 1.30 -0.96 -1.14
H 2.42 0.26 -0.57
H 1.71 0.00 1.67
H 1.15 -1.57 1.12
H -0.65 0.21 2.23

Harmonic vibrations (cm^-1): 140, 150, 152, 212, 395, 442, 639, 659, 729, 766, 793, 858, 888, 895, 925, 986, 1002, 1028, 1049, 1100, 1107, 1124, 1197, 1198, 1242, 1263, 1316, 1324, 1332, 1343, 1373, 1417, 1490, 1495, 1515, 2692, 3044, 3046, 3074, 3083, 3087, 3136, 3162, 3175, 3188
Zero-point energy: 91.8 kcal/mol
Entropy at 298.15 K (vibrations below 60 cm^-1 counted as 60): 346.1 J/(mol K)
Rotational constants (GHz): 3.381, 1.884, 1.809

## CC(C)(C)BCBr, C5H12BBr

19
CC(C)(C)BCBr C5H12BBr
C 0.52 1.39 0.36
C 0.28 -0.12 0.28
C 0.03 -0.66 1.69
C 1.55 -0.79 -0.28
B -0.86 -0.57 -0.70
C -1.53 0.38 -1.74
Br -2.97 0.67 -0.40
H 0.78 1.80 -0.62
H 1.34 1.61 1.03
H -0.37 1.91 0.72
H -0.10 -1.75 1.68
H 0.88 -0.44 2.34
H -0.86 -0.22 2.13
H 2.40 -0.57 0.37
H 1.44 -1.87 -0.34
H 1.80 -0.42 -1.28
H -1.20 -1.71 -0.71
H -1.11 1.36 -1.93
H -2.02 -0.03 -2.61

Harmonic vibrations (cm^-1): 43, 86, 138, 203, 240, 269, 283, 327, 344, 376, 408, 458, 550, 688, 825, 857, 899, 956, 960, 963, 985, 1014, 1038, 1062, 1120, 1185, 1213, 1253, 1331, 1392, 1399, 1425, 1470, 1488, 1491, 1494, 1509, 1512, 1525, 2609, 3012, 3013, 3018, 3082, 3084, 3087, 3098, 3100, 3106, 3124, 3204
Zero-point energy: 102.0 kcal/mol
Entropy at 298.15 K (vibrations below 60 cm^-1 counted as 60): 401.9 J/(mol K)
Rotational constants (GHz): 3.336, 0.895, 0.848

## CO[C@H](N)C(=O)NCO, C4H10N2O3

19
CO[C@H](N)C(=O)NCO C4H10N2O3
C -1.30 -1.64 -1.95
O -0.39 -0.90 -1.15
C -1.03 -0.08 -0.21
N -1.77 0.98 -0.86
C 0.02 0.43 0.77
O -0.24 1.35 1.53
N 1.21 -0.20 0.76
C 2.26 0.29 1.63
O 2.67 1.59 1.30
H -1.95 -0.97 -2.51
H -1.91 -2.30 -1.33
H -0.70 -2.24 -2.63
H -1.75 -0.67 0.38
H -2.35 1.45 -0.18
H -1.12 1.67 -1.22
H 1.40 -0.82 -0.01
H 3.12 -0.36 1.52
H 1.90 0.25 2.65
H 1.92 2.16 1.51

Harmonic vibrations (cm^-1): 33, 75, 110, 120, 165, 189, 204, 288, 310, 361, 468, 475, 507, 559, 574, 694, 794, 872, 918, 982, 1058, 1086, 1094, 1117, 1167, 1187, 1222, 1255, 1265, 1309, 1367, 1410, 1419, 1447, 1478, 1496, 1509, 1526, 1555, 1662, 1732, 2997, 3020, 3066, 3109, 3149, 3157, 3502, 3592, 3639, 3790
Zero-point energy: 100.2 kcal/mol
Entropy at 298.15 K (vibrations below 60 cm^-1 counted as 60): 419.3 J/(mol K)
Rotational constants (GHz): 3.102, 0.938, 0.792

## N[C@H]1[C@@H]2C=CC=C[C@H]12, C7H9N

17
N[C@H]1[C@@H]2C=CC=C[C@H]12 C7H9N
N -0.28 -1.58 -2.03
C -0.02 -0.95 -0.77
C 0.48 0.46 -0.83
C 1.38 0.96 0.22
C 1.04 0.94 1.52
C -0.32 0.64 1.94
C -1.28 0.36 1.04
C -0.98 0.13 -0.37
H 0.57 -1.99 -2.41
H -0.96 -2.32 -1.94
H 0.36 -1.55 0.06
H 0.60 0.85 -1.83
H 2.33 1.36 -0.09
H 1.74 1.28 2.26
H -0.58 0.76 2.98
H -2.32 0.32 1.35
H -1.76 0.32 -1.10

Harmonic vibrations (cm^-1): 175, 219, 278, 321, 363, 451, 537, 605, 622, 659, 750, 778, 845, 878, 927, 958, 970, 978, 980, 1027, 1067, 1092, 1113, 1139, 1194, 1201, 1220, 1269, 1322, 1351, 1430, 1452, 1480, 1604, 1662, 1677, 3102, 3170, 3174, 3179, 3186, 3192, 3202, 3505, 3590
Zero-point energy: 91.3 kcal/mol
Entropy at 298.15 K (vibrations below 60 cm^-1 counted as 60): 337.0 J/(mol K)
Rotational constants (GHz): 4.265, 1.811, 1.432

## N[C@@H]1[C@@H]2C=CC=C[C@H]12, C7H9N

17
N[C@@H]1[C@@H]2C=CC=C[C@H]12 C7H9N
N 1.30 1.07 -1.06
C -0.03 0.67 -1.36
C -1.09 0.69 -0.30
C -0.72 0.89 1.11
C 0.13 0.06 1.75
C 0.57 -1.18 1.15
C 0.13 -1.56 -0.07
C -0.63 -0.66 -0.93
H 1.97 0.41 -1.42
H 1.44 1.12 -0.06
H -0.38 1.01 -2.32
H -2.05 1.08 -0.60
H -1.18 1.71 1.64
H 0.39 0.26 2.78
H 1.16 -1.87 1.75
H 0.32 -2.56 -0.42
H -1.30 -1.12 -1.65

Harmonic vibrations (cm^-1): 144, 210, 218, 354, 404, 521, 544, 588, 647, 714, 762, 779, 818, 858, 910, 932, 959, 978, 985, 990, 1022, 1088, 1112, 1128, 1192, 1201, 1243, 1294, 1362, 1390, 1422, 1439, 1474, 1601, 1661, 1675, 3159, 3165, 3174, 3175, 3184, 3192, 3202, 3504, 3582
Zero-point energy: 91.4 kcal/mol
Entropy at 298.15 K (vibrations below 60 cm^-1 counted as 60): 337.3 J/(mol K)
Rotational constants (GHz): 3.121, 2.300, 2.029